Calculated electron affinities of radicals (isolated molecules, 298.15 K, ±0.5 kcal/mol):

| radical | anion | electron affinity (kcal/mol) |
| --- | --- | --- |
| O=C1C=C(CF)[N]C(=O)N1 | O=c1cc(CF)[n-]c(=O)[nH]1 | 84.2 |
| O=C1C=C(CF)NC(=O)[N]1 | O=c1cc(CF)[nH]c(=O)[n-]1 | 92.7 |
| O=C1C=C(CO)[N]C(=O)N1 | O=c1cc(CO)[n-]c(=O)[nH]1 | 87.5 |
| O=C1C=C(CO)NC(=O)[N]1 | O=c1cc(CO)[nH]c(=O)[n-]1 | 90.9 |
| O=C1C=C(Cc2ccccc2)[N]C(=O)N1 | O=c1cc(Cc2ccccc2)[n-]c(=O)[nH]1 | 81.4 |
| O=C1C=C(Cc2ccccc2)NC(=O)[N]1 | O=c1cc(Cc2ccccc2)[nH]c(=O)[n-]1 | 88.8 |
| O=C1C=C(F)[N]C(=O)N1 | O=c1cc(F)[n-]c(=O)[nH]1 | 88.0 |
| O=C1C=C(F)NC(=O)[N]1 | O=c1cc(F)[nH]c(=O)[n-]1 | 96.1 |
| [O]c1cc(=O)[nH]c(=O)[nH]1 | O=c1cc([O-])[nH]c(=O)[nH]1 | 80.4 |
| O=C1C=C(O)[N]C(=O)N1 | O=c1cc(O)[n-]c(=O)[nH]1 | 82.2 |
| O=C1C=C(O)NC(=O)[N]1 | O=c1cc(O)[nH]c(=O)[n-]1 | 89.8 |
| O=C1C=C([N+](=O)[O-])[N]C(=O)N1 | O=c1cc([N+](=O)[O-])[n-]c(=O)[nH]1 | 97.5 |
| O=C1C=C([N+](=O)[O-])NC(=O)[N]1 | O=c1cc([N+](=O)[O-])[nH]c(=O)[n-]1 | 105.3 |